## Effects of one substituent (computed, isolated molecules, 298.15 K, machine-learned potential, ±0.02 eV)

### Addition of hydrogen cyanide to the carbonyl group with C#N

substituent     molecule                 product                      reaction enthalpy (eV)
cyanomethyl     N#CCC(C=O)CB(O)O         N#CCC(CB(O)O)C(O)C#N         -0.635
carboxy         O=CC(CB(O)O)C(=O)O       N#CC(O)C(CB(O)O)C(=O)O       -0.602
4-methylphenyl  Cc1ccc(C(C=O)CB(O)O)cc1  Cc1ccc(C(CB(O)O)C(O)C#N)cc1  -0.549
methylsulfonyl  CS(=O)(=O)C(C=O)CB(O)O   CS(=O)(=O)C(CB(O)O)C(O)C#N   -0.518
H               O=CCCB(O)O               N#CC(O)CCB(O)O               -0.504
isopropyl       CC(C)C(C=O)CB(O)O        CC(C)C(CB(O)O)C(O)C#N        -0.442

### Deprotonation enthalpy

substituent      molecule           product                deprotonation enthalpy (eV)
formyl           NCCNCC=O           NCCN[CH-]C=O           15.357
nitro            NCCNC[N+](=O)[O-]  NCCN[CH-][N+](=O)[O-]  15.374
acetyl           CC(=O)CNCCN        CC(=O)[CH-]NCCN        15.484
carboxy          NCCNCC(=O)O        NCCN[CH-]C(=O)O        15.738
methoxycarbonyl  COC(=O)CNCCN       COC(=O)[CH-]NCCN       15.826
methylsulfonyl   CS(=O)(=O)CNCCN    CS(=O)(=O)[CH-]NCCN    15.929
carbamoyl        NCCNCC(N)=O        NCCN[CH-]C(N)=O        16.073
cyano            N#CCNCCN           N#C[CH-]NCCN           16.085

### Proton affinity

substituent        molecule                       product                            proton affinity (eV)
fluoro             OB(O)OCF                       OB(O)[OH+]CF                       7.733
chloro             OB(O)OCCl                      OB(O)[OH+]CCl                      7.778
bromo              OB(O)OCBr                      OB(O)[OH+]CBr                      7.783
trifluoromethoxy   OB(O)OCOC(F)(F)F               OB(O)[OH+]COC(F)(F)F               7.808
difluoromethyl     OB(O)OCC(F)F                   OB(O)[OH+]CC(F)F                   7.845
methylsulfinyl     CS(=O)COB(O)O                  CS(=O)C[OH+]B(O)O                  7.911
cyanomethyl        N#CCCOB(O)O                    N#CCC[OH+]B(O)O                    7.975
methylsulfonyl     CS(=O)(=O)COB(O)O              CS(=O)(=O)C[OH+]B(O)O              7.975
4-nitrophenyl      O=[N+]([O-])c1ccc(COB(O)O)cc1  O=[N+]([O-])c1ccc(C[OH+]B(O)O)cc1  8.078
carbamoyl          NC(=O)COB(O)O                  NC(=O)C[OH+]B(O)O                  8.082
4-cyanophenyl      N#Cc1ccc(COB(O)O)cc1           N#Cc1ccc(C[OH+]B(O)O)cc1           8.133
fluoromethyl       OB(O)OCCF                      OB(O)[OH+]CCF                      8.165
methoxy            COCOB(O)O                      COC[OH+]B(O)O                      8.183
4-pyridyl          OB(O)OCc1ccncc1                OB(O)[OH+]Cc1ccncc1                8.184
silyl              OB(O)OC[SiH3]                  OB(O)[OH+]C[SiH3]                  8.205
formyl             O=CCOB(O)O                     O=CC[OH+]B(O)O                     8.258
phenoxy            OB(O)OCOc1ccccc1               OB(O)[OH+]COc1ccccc1               8.280
methylthio         CSCOB(O)O                      CSC[OH+]B(O)O                      8.291
vinyl              C=CCOB(O)O                     C=CC[OH+]B(O)O                     8.334
ethyl              CCCOB(O)O                      CCC[OH+]B(O)O                      8.336
4-chlorophenyl     OB(O)OCc1ccc(Cl)cc1            OB(O)[OH+]Cc1ccc(Cl)cc1            8.362
dimethylphosphino  CP(C)COB(O)O                   CP(C)C[OH+]B(O)O                   8.367
isopropenyl        C=C(C)COB(O)O                  C=C(C)C[OH+]B(O)O                  8.370
carboxymethyl      O=C(O)CCOB(O)O                 O=C(O)CC[OH+]B(O)O                 8.377
4-fluorophenyl     OB(O)OCc1ccc(F)cc1             OB(O)[OH+]Cc1ccc(F)cc1             8.379
isopropyl          CC(C)COB(O)O                   CC(C)C[OH+]B(O)O                   8.381
2-thienyl          OB(O)OCc1cccs1                 OB(O)[OH+]Cc1cccs1                 8.386
acetamido          CC(=O)NCOB(O)O                 CC(=O)NC[OH+]B(O)O                 8.395
tert-butyl         CC(C)(C)COB(O)O                CC(C)(C)C[OH+]B(O)O                8.412
2-furyl            OB(O)OCc1ccco1                 OB(O)[OH+]Cc1ccco1                 8.416
oxiranyl           OB(O)OCC1CO1                   OB(O)[OH+]CC1CO1                   8.452
2-oxopropyl        CC(=O)CCOB(O)O                 CC(=O)CC[OH+]B(O)O                 8.457
hydroxymethyl      OCCOB(O)O                      OCC[OH+]B(O)O                      8.483
phenyl             OB(O)OCc1ccccc1                OB(O)[OH+]Cc1ccccc1                8.488
trimethylsilyl     C[Si](C)(C)COB(O)O             C[Si](C)(C)C[OH+]B(O)O             8.521
allyl              C=CCCOB(O)O                    C=CCC[OH+]B(O)O                    8.542
4-methylphenyl     Cc1ccc(COB(O)O)cc1             Cc1ccc(C[OH+]B(O)O)cc1             8.572
benzyl             OB(O)OCCc1ccccc1               OB(O)[OH+]CCc1ccccc1               8.584
4-aminophenyl      Nc1ccc(COB(O)O)cc1             Nc1ccc(C[OH+]B(O)O)cc1             8.637
2-hydroxyethyl     OCCCOB(O)O                     OCCC[OH+]B(O)O                     8.995